**Vibrations, calculated (isolated molecules, harmonic)**

**COCBS(C)(=O)=O, C3H9BO3S**

Frequencies (harmonic, cm-1): 57, 62, 91, 133, 154, 197, 225, 236, 253, 334, 425, 478, 498, 547, 721, 762, 902, 957, 967, 973, 988, 1096, 1149, 1172, 1186, 1236, 1249, 1327, 1347, 1388, 1438, 1457, 1461, 1484, 1500, 1515, 2697, 2920, 2978, 2999, 3057, 3057, 3146, 3162, 3176
Zero-point energy: 81.7 kcal/mol
Entropy at 298.15 K (vibrations below 60 cm^-1 counted as 60): 423.2 J/(mol K)
Rotational constants (GHz): 4.281, 0.758, 0.743

**CS/C=C/C(=O)OCOC(F)(F)F, C6H7F3O3S**

Frequencies (harmonic, cm-1): 20, 22, 35, 52, 101, 108, 135, 156, 198, 204, 245, 308, 348, 397, 445, 498, 540, 608, 648, 669, 700, 725, 747, 845, 855, 863, 884, 969, 984, 1004, 1072, 1107, 1174, 1201, 1236, 1252, 1283, 1310, 1327, 1359, 1364, 1458, 1480, 1491, 1518, 1629, 1792, 3057, 3121, 3154, 3158, 3184, 3199, 3207
Zero-point energy: 85.0 kcal/mol
Entropy at 298.15 K (vibrations below 60 cm^-1 counted as 60): 500.4 J/(mol K)
Rotational constants (GHz): 1.100, 0.311, 0.262

**FC(F)(F)O[C@@]1(/C=N\c2ncsn2)CCCCS1, C9H10F3N3OS2**

Frequencies (harmonic, cm-1): 37, 54, 62, 74, 87, 100, 133, 138, 188, 212, 264, 274, 304, 344, 365, 376, 418, 458, 465, 501, 522, 537, 558, 600, 632, 633, 687, 694, 699, 711, 796, 813, 842, 851, 856, 868, 874, 924, 929, 938, 981, 1004, 1022, 1082, 1087, 1114, 1133, 1174, 1210, 1214, 1249, 1258, 1277, 1289, 1306, 1324, 1338, 1377, 1381, 1396, 1403, 1439, 1475, 1481, 1489, 1501, 1516, 1743, 3034, 3044, 3049, 3060, 3082, 3094, 3114, 3117, 3128, 3232
Zero-point energy: 124.4 kcal/mol
Entropy at 298.15 K (vibrations below 60 cm^-1 counted as 60): 538.9 J/(mol K)
Rotational constants (GHz): 0.631, 0.256, 0.223

**CC(=O)c1ccc(Cc2ccccc2)cn1, C14H13NO**

Frequencies (harmonic, cm-1): 13, 21, 41, 60, 102, 133, 163, 211, 267, 285, 343, 368, 408, 409, 461, 473, 497, 576, 591, 618, 628, 647, 700, 712, 761, 778, 825, 845, 858, 874, 923, 938, 956, 970, 987, 1006, 1008, 1019, 1044, 1046, 1050, 1099, 1112, 1146, 1172, 1186, 1200, 1228, 1235, 1276, 1315, 1324, 1325, 1342, 1365, 1398, 1430, 1465, 1474, 1484, 1491, 1518, 1533, 1611, 1634, 1639, 1654, 1753, 3042, 3058, 3088, 3131, 3158, 3169, 3170, 3171, 3178, 3187, 3197, 3209, 3220
Zero-point energy: 147.3 kcal/mol
Entropy at 298.15 K (vibrations below 60 cm^-1 counted as 60): 495.6 J/(mol K)
Rotational constants (GHz): 1.406, 0.232, 0.226